Enthalpies of isomers, calculated (isolated molecules, 298.15 K)

**C12H19N3O3 (±1.2 kJ/mol)**

isomer,ΔH relative to the lowest isomer listed (kJ/mol)
CC(=O)N(C)[C@]1(C#N)CC[C@H](/C=N\O)CO[C@H]1C,0.0
CC(=O)N(C)[C@]1(C#N)CC[C@H](/C=N/O)CO[C@H]1C,1.2
CC(=O)N(C)[C@]1(C#N)CC[C@@H](/C=N/O)CO[C@H]1C,1.7
CC(=O)N(C)[C@]1(C#N)CC[C@H](/C=N/O)CO[C@@H]1C,8.3

**C7H12O2 (±0.8 kJ/mol)**

isomer,ΔH relative to the lowest isomer listed (kJ/mol)
C1CC[C@@H]2OCO[C@@H]2C1,0.0
C1CC[C@H]2OCO[C@@H]2C1,10.4

**C11H8N2O4 (±3 kJ/mol)**

isomer,ΔH relative to the lowest isomer listed (kJ/mol)
O=C(O)c1ccc(-c2ccc([N+](=O)[O-])cc2)[nH]1,0.0
CC(=O)Oc1ccc2ccc([N+](=O)[O-])cc2n1,24.4
N#Cc1ccc([C@H]2COC(=O)[C@@H]2[N+](=O)[O-])cc1,96.5
N#Cc1ccc(CC(=O)C(=O)C[N+](=O)[O-])cc1,145.6

**C13H17ClN2O2S (±3 kJ/mol)**

isomer,ΔH relative to the lowest isomer listed (kJ/mol)
CC(=O)N[C@]1(O)CC[C@H](Cl)[C@H]1Sc1cccc(C)n1,0.0
CS(=O)(=O)c1cccc(/N=N/C2CCCCC2)c1Cl,250.2

**C7H11NO2 (±0.8 kJ/mol)**

isomer,ΔH relative to the lowest isomer listed (kJ/mol)
C=C(C)C/C(=N\O)[C@H]1CO1,0.0
C=C(C)C/C(=N/O)[C@H]1CO1,5.1

**C10H10N8O2 (±4 kJ/mol)**

isomer,ΔH relative to the lowest isomer listed (kJ/mol)
CC(=O)N/C(=C\c1nnc[nH]1)c1ncc(/C=N/O)nn1,0.0
O=C(C/C(=N/O)c1nnn[nH]1)c1cc2c(nn1)NCC2,63.9
c1cnc(CN[C@H](Nc2nnon2)c2ccno2)nc1,145.0
C[C@H](c1cnc2c(CCO)nnnc2n1)c1nnon1,159.9
NN[C@H](OCc1cccc2nncnc12)c1nnno1,160.1

**C13H19ClN4O4S (±1.4 kJ/mol)**

isomer,ΔH relative to the lowest isomer listed (kJ/mol)
CN(CCl)[C@H]1CN[C@@H]([C@H](O)c2ccccn2)S[C@@]1(NO)C(=O)O,0.0
CN(CCl)[C@H]1CN[C@@H]([C@H](O)c2ccccn2)S[C@]1(NO)C(=O)O,0.7
CN(CCl)[C@H]1CN[C@H]([C@H](O)c2ccccn2)S[C@@]1(NO)C(=O)O,2.3
CN(CCl)[C@H]1CN[C@H]([C@@H](O)c2ccccn2)S[C@]1(NO)C(=O)O,12.3

**C6H8FNO (±1.7 kJ/mol)**

isomer,ΔH relative to the lowest isomer listed (kJ/mol)
N[C@H](F)Cc1ccco1,0.0
CC(C)c1cc(F)on1,104.4